Tautomers (calculated, gas phase, 298.15 K, from a machine-learned potential, ±1.4 kJ/mol):

tautomer A	tautomer B	ΔH (A to B) (kJ/mol)	ΔG (A to B) (kJ/mol)	B at equilibrium (%)
C=CCCC(=O)Br	C=CCC=C(O)Br	82	80	<1